Computed geometry (isolated molecules, Å, at the energy minimum)

23
C9H12O2
C -0.0005 0.0785 2.8664
C 1.9705 -1.4018 -1.3901
H -1.2090 -0.9088 -2.5998
H 1.3025 1.5205 -0.2537
C -2.3229 0.4410 -1.4384
H 2.9598 -1.1721 -1.7603
H 1.7105 -2.4460 -1.2756
H 0.7160 1.5110 -1.9055
H -3.0281 0.6592 -2.2264
H -1.5855 1.4612 2.2930
C -0.2917 -0.7949 -0.6265
C -1.3295 -0.4203 -1.6404
O -1.1027 1.6466 4.2383
H -2.4528 0.9363 -0.4882
H -0.3367 -1.8750 -0.4512
C 1.0985 -0.4356 -1.0973
H 2.4247 1.1733 -1.5765
C -0.9668 1.1359 3.1440
O -0.6069 -0.1216 0.5988
C 0.1427 -0.4852 1.6562
H 0.6230 -0.2632 3.6782
H 0.8760 -1.2632 1.4739
C 1.4089 1.0243 -1.2188

Structure: C=C[C@H](O/C=C\C=O)C(=C)C

19
C7H7F3O2
C -0.0704 2.0314 0.9152
C 0.0064 -1.5078 1.1385
H -1.0419 -0.4289 -0.9729
H -0.4668 2.8295 1.5240
H 1.3695 -2.8768 2.1356
H -1.7981 1.8553 -0.2692
H -1.0091 -1.1444 1.0938
H 0.9294 1.6823 1.1280
C 0.3132 -2.5517 2.1105
F 0.1651 -0.1569 -3.1890
C -0.7980 1.4994 -0.0605
C -0.1701 0.8549 -2.3911
O 0.9582 -0.1104 -0.5898
O -0.5033 -3.0482 2.8557
F 0.7486 1.8042 -2.5234
C 1.0063 -1.0450 0.3746
F -1.3387 1.3432 -2.8200
H 2.0154 -1.4188 0.4870
C -0.3157 0.3887 -0.9469

Structure: C=C[C@H](O/C=C/C=O)C(F)(F)F

24
C8H13O2P
H -0.3368 -1.5094 2.0720
O 0.2710 1.1666 4.7144
C 1.4480 1.0487 -0.5278
H -0.4200 -1.3663 -3.5982
H -0.1718 -0.7284 4.1981
C -0.1179 -0.5366 1.6477
C 0.0732 0.3040 3.8848
H 3.4983 0.6426 -0.3375
H -2.9607 0.7163 -1.1357
H 0.3897 1.4988 2.0849
C 0.1319 0.5148 2.4452
C 2.4886 0.2854 -0.2026
P -0.7444 0.4954 -2.1047
H -0.5558 1.4232 0.1046
C -2.4129 -0.0914 -1.6200
H -0.1690 -1.8860 -1.9166
C 0.0137 0.6400 -0.4078
H 1.0812 -0.9542 -2.7694
O -0.1497 -0.5889 0.3094
H 2.3544 -0.7040 0.2113
H -2.9585 -0.3705 -2.5206
H 1.6021 2.0373 -0.9441
C 0.0089 -1.0883 -2.6363
H -2.3636 -0.9492 -0.9510

Structure: C=C[C@H](O/C=C/C=O)P(C)C

28
C9H16O2Si
C -0.2715 -0.6470 -2.2543
C -0.2897 -2.6756 -3.5317
H 1.6768 -1.3366 1.1795
H -0.6755 -0.6183 3.2120
C 0.0641 -0.3592 0.0831
H 1.5208 2.3649 1.1055
C 1.4927 -0.7409 0.2918
H -2.9036 0.3304 1.2312
H 2.3583 0.2132 -1.3758
H 0.2856 2.8692 -0.0491
C -2.3374 1.2439 1.0453
H -0.5743 -1.2422 0.2068
H -2.5308 1.5584 0.0197
H -0.5604 -2.0287 -4.3874
H 0.1750 -2.5597 -1.4015
C 2.5126 -0.3782 -0.4843
O -0.1641 -3.8729 -3.6839
H -0.5606 1.0427 3.7830
Si -0.5136 0.9791 1.3182
H -2.7227 2.0159 1.7125
H -0.5208 -0.1155 -3.1652
C 0.4515 2.5318 0.9743
C -0.1825 0.3397 3.0393
H 0.1481 3.3338 1.6488
O -0.1780 0.2003 -1.2224
H 0.8851 0.2103 3.2185
C -0.1069 -1.9800 -2.2669
H 3.5217 -0.6787 -0.2470

Structure: C=C[C@H](O/C=C/C=O)[Si](C)(C)C

28
C9H16O2Si
H 1.8879 1.3046 -0.6554
H 2.8767 -2.1097 -0.2737
C -0.7662 -0.4588 -0.0797
H -2.1801 -0.0390 1.8811
O 0.4276 2.7040 4.2736
H -1.7770 1.3146 3.8678
C -1.2549 0.5123 2.0091
Si 0.8459 -0.9002 -1.0052
C 1.9200 -1.8515 0.1822
H 1.2809 -2.2706 -3.0099
H -2.2347 -0.4485 -1.6948
C 0.2059 2.0252 3.2898
H 0.9478 1.9549 2.4789
H -0.1625 -2.8420 -2.1805
C 0.3842 -1.9465 -2.4795
C -2.1092 1.4916 -0.9125
H -0.2337 -1.3911 -3.1857
H -2.8366 1.8980 -1.5990
H 2.5825 0.4986 -2.0640
H 2.1218 -1.2586 1.0745
H 0.9981 1.2694 -2.1786
H -1.1904 -1.3846 0.3313
H -1.6681 2.1633 -0.1897
C -1.0234 1.2657 3.0967
O -0.3592 0.3845 1.0120
H 1.4392 -2.7794 0.4947
C 1.6534 0.6920 -1.5262
C -1.7761 0.2016 -0.9573

Structure: C=C[C@H](O/C=C\C=O)[Si](C)(C)C

29
C13H14O2
H 3.4782 2.3959 -0.1118
C 0.4604 -0.5480 -1.4757
H 4.0270 -0.6713 0.1237
C 0.3336 -2.0036 -1.8043
H -1.5484 -0.6306 2.7220
H -4.3059 0.3199 2.5255
C -1.5578 -0.2236 1.7191
H -1.5600 1.2431 -1.8412
H 2.2417 -2.6553 -1.1988
C -0.5996 -0.6317 0.8060
H -0.6294 -2.2847 -2.2126
O 5.3424 0.7313 0.7188
H -4.1324 1.9976 2.0166
C 3.2699 1.3426 -0.2224
C -2.5412 0.7070 1.3673
C 4.2793 0.3947 0.2355
O 1.7796 -0.3259 -0.9626
C -1.5601 0.8232 -0.8429
H 1.0987 -3.9532 -1.8615
H -3.1358 1.3592 3.3254
H 0.1534 -1.3546 1.0908
H 0.3443 0.0376 -2.3947
H -3.2752 1.9497 -0.2154
C -3.5863 1.1227 2.3626
H 1.3635 1.6948 -1.0817
C -0.5927 -0.1068 -0.4871
C 2.1027 0.9663 -0.7675
C -2.5287 1.2226 0.0759
C 1.2789 -2.9190 -1.6090

Structure: C=C[C@H](O/C=C\C=O)c1ccc(C)cc1